## Reaction enthalpies from bond strengths, computed (isolated molecules, 298.15 K, bond dissociation enthalpies in kcal/mol, ±0.5 kcal/mol)

NCC#CCC=O + ammonia (N) → NCN + C#CCC=O: ΔH 8.7 kcal/mol
  broken: C-C in NCC#CCC=O 117.1, N-H in ammonia (N) 107.2
  formed: C-N in NCN 81.9, C-H in C#CCC=O 133.7

COC(=O)CC(=O)Cl + chloromethane (CCl) → methyl acetate (COC(C)=O) + O=C(Cl)CCl: ΔH -0.4 kcal/mol
  broken: C-C in COC(=O)CC(=O)Cl 85.8, C-Cl in chloromethane (CCl) 83.6
  formed: C-C in methyl acetate (COC(C)=O) 94.5, C-Cl in O=C(Cl)CCl 75.3

CN(C)c1cc(N)no1 + water (O) → Nc1cc(O)on1 + dimethylamine (CNC): ΔH 11.3 kcal/mol
  broken: C-N in CN(C)c1cc(N)no1 105.2, O-H in water (O) 118.6
  formed: C-O in Nc1cc(O)on1 118.7, N-H in dimethylamine (CNC) 93.8

ON=Cc1cn[nH]c1 + methane (C) → Cc1n[nH]cc1C=NO + hydrogen ([H][H]): ΔH 8.0 kcal/mol
  broken: C-H in ON=Cc1cn[nH]c1 117.6, C-H in methane (C) 104.7
  formed: C-C in Cc1n[nH]cc1C=NO 110.2, H-H in hydrogen ([H][H]) 104.1

COC(=N)CO + hydrogen chloride (Cl) → OCCl + COC=N: ΔH 9.6 kcal/mol
  broken: C-C in COC(=N)CO 91.3, Cl-H in hydrogen chloride (Cl) 103.0
  formed: C-Cl in OCCl 83.2, C-H in COC=N 101.5

O=C(O)CCCS + hydrogen bromide (Br) → SCCBr + acetic acid (CC(=O)O): ΔH 4.0 kcal/mol
  broken: C-C in O=C(O)CCCS 85.8, Br-H in hydrogen bromide (Br) 87.2
  formed: C-Br in SCCBr 70.4, C-H in acetic acid (CC(=O)O) 98.6